# Conformers of O=C(S)/C=C\[C@@H](O)C(F)F (calculated, isolated molecules, atoms numbered as in the SMILES, hydrogens last, ±0.004 eV)

| conformer | shape | energy above the lowest (eV) |
| --- | --- | --- |
| 1 | O1-C2-S3-H11 0°; O1-C2-C4-C5 -15°; C4-C5-C6-O7 70°; C5-C6-O7-H15 -72°; C5-C6-C8-F9 -55°; hydrogen bond O7-H···O1 1.97 Å | 0.000 |
| 2 | O1-C2-S3-H11 1°; O1-C2-C4-C5 15°; C4-C5-C6-O7 156°; C5-C6-O7-H15 173°; C5-C6-C8-F9 -56° | 0.019 |
| 3 | O1-C2-S3-H11 0°; O1-C2-C4-C5 -14°; C4-C5-C6-O7 69°; C5-C6-O7-H15 -74°; C5-C6-C8-F9 169°; hydrogen bond O7-H···O1 1.98 Å | 0.032 |
| 4 | O1-C2-S3-H11 1°; O1-C2-C4-C5 0°; C4-C5-C6-O7 -32°; C5-C6-O7-H15 47°; C5-C6-C8-F9 -60°; hydrogen bond O7-H···O1 1.74 Å | 0.044 |
| 5 | O1-C2-S3-H11 1°; O1-C2-C4-C5 -4°; C4-C5-C6-O7 -43°; C5-C6-O7-H15 59°; C5-C6-C8-F9 52°; hydrogen bond O7-H···O1 1.82 Å | 0.064 |